Reaction enthalpies from bond strengths, computed (gas phase, 298.15 K, bond dissociation enthalpies in kcal/mol, ±0.5 kcal/mol)

OCCC1C=CNC=C1 + O → OCO + CC1C=CNC=C1: ΔH 5.6 kcal/mol
  broken: C-C in OCCC1C=CNC=C1 87.7, O-H in O 118.6
  formed: C-O in OCO 98.7, C-H in CC1C=CNC=C1 102.0

C1=CC(C2CO2)C=CO1 + Cl → ClC1OC1C1C=COC=C1 + [H][H]: ΔH 13.4 kcal/mol
  broken: C-H in C1=CC(C2CO2)C=CO1 103.8, Cl-H in Cl 103.0
  formed: C-Cl in ClC1OC1C1C=COC=C1 89.3, H-H in [H][H] 104.1

C1=COC=CC1 + F → FC1C=COC=C1 + [H][H]: ΔH 15.4 kcal/mol
  broken: C-H in C1=COC=CC1 74.2, F-H in F 136.3
  formed: C-F in FC1C=COC=C1 91.0, H-H in [H][H] 104.1

C=CC1C=COC=C1 + Cl → C=CC1(Cl)C=COC=C1 + [H][H]: ΔH 11.5 kcal/mol
  broken: C-H in C=CC1C=COC=C1 65.8, Cl-H in Cl 103.0
  formed: C-Cl in C=CC1(Cl)C=COC=C1 53.2, H-H in [H][H] 104.1

C=CCC1C=COC=C1 + ClCl → C=CCC1(Cl)C=COC=C1 + Cl: ΔH -33.8 kcal/mol
  broken: C-H in C=CCC1C=COC=C1 74.3, Cl-Cl in ClCl 57.8
  formed: C-Cl in C=CCC1(Cl)C=COC=C1 62.9, H-Cl in Cl 103.0